Computed bonds broken and formed (gas phase, 298.15 K, bond dissociation enthalpies in kcal/mol, from a machine-learned potential, ±0.6 kcal/mol)

CN(C)N1CCC(C2CC2)C1 + bromine, BrBr → CN(C)N1CCC(Br)C1 + bromocyclopropane, BrC1CC1: ΔH -4.1 kcal/mol
  broken: C-C in CN(C)N1CCC(C2CC2)C1 96.4, Br-Br in bromine, BrBr 46.0
  formed: C-Br in CN(C)N1CCC(Br)C1 69.0, C-Br in bromocyclopropane, BrC1CC1 77.5